# Computed bond dissociation enthalpy by substituent (isolated molecules, 298.15 K, ±0.6 kcal/mol)

substituent      molecule                 product                           bond dissociation enthalpy (kcal/mol)
cyclopropyl      CN1CCOC(C2CC2)C1         CN1C[CH]OC(C2CC2)C1 + [H]         97.0
amino            CN1CCOC(N)C1             CN1C[CH]OC(N)C1 + [H]             97.0
benzyl           CN1CCOC(Cc2ccccc2)C1     CN1C[CH]OC(Cc2ccccc2)C1 + [H]     97.2
methoxy          COC1CN(C)CCO1            COC1CN(C)C[CH]O1 + [H]            97.2
vinyl            C=CC1CN(C)CCO1           C=CC1CN(C)C[CH]O1 + [H]           97.3
ethynyl          C#CC1CN(C)CCO1           C#CC1CN(C)C[CH]O1 + [H]           97.4
mercapto         CN1CCOC(S)C1             CN1C[CH]OC(S)C1 + [H]             97.5
formyl           CN1CCOC(C=O)C1           CN1C[CH]OC(C=O)C1 + [H]           97.6
hydroxymethyl    CN1CCOC(CO)C1            CN1C[CH]OC(CO)C1 + [H]            97.6
acetyl           CC(=O)C1CN(C)CCO1        CC(=O)C1CN(C)C[CH]O1 + [H]        97.6
acetamido        CC(=O)NC1CN(C)CCO1       CC(=O)NC1CN(C)C[CH]O1 + [H]       97.7
carbamoyl        CN1CCOC(C(N)=O)C1        CN1C[CH]OC(C(N)=O)C1 + [H]        97.9
trifluoromethyl  CN1CCOC(C(F)(F)F)C1      CN1C[CH]OC(C(F)(F)F)C1 + [H]      97.9
ethyl            CCC1CN(C)CCO1            CCC1CN(C)C[CH]O1 + [H]            98.2
methoxycarbonyl  COC(=O)C1CN(C)CCO1       COC(=O)C1CN(C)C[CH]O1 + [H]       98.2
cyano            CN1CCOC(C#N)C1           CN1C[CH]OC(C#N)C1 + [H]           98.6
fluoro           CN1CCOC(F)C1             CN1C[CH]OC(F)C1 + [H]             98.9
nitro            CN1CCOC([N+](=O)[O-])C1  CN1C[CH]OC([N+](=O)[O-])C1 + [H]  98.9
chloro           CN1CCOC(Cl)C1            CN1C[CH]OC(Cl)C1 + [H]            99.3
aminomethyl      CN1CCOC(CN)C1            CN1C[CH]OC(CN)C1 + [H]            100.2

substituent      molecule                      product                                bond dissociation enthalpy (kcal/mol)
amino            NCC(=O)c1cccc(CO)c1           N[CH]C(=O)c1cccc(CO)c1 + [H]           75.6
vinyl            C=CCC(=O)c1cccc(CO)c1         C=C[CH]C(=O)c1cccc(CO)c1 + [H]         80.5
hydroxy          O=C(CO)c1cccc(CO)c1           O=C([CH]O)c1cccc(CO)c1 + [H]           80.5
methylthio       CSCC(=O)c1cccc(CO)c1          CS[CH]C(=O)c1cccc(CO)c1 + [H]          84.3
chloro           O=C(CCl)c1cccc(CO)c1          O=C([CH]Cl)c1cccc(CO)c1 + [H]          90.1
formyl           O=CCC(=O)c1cccc(CO)c1         O=C[CH]C(=O)c1cccc(CO)c1 + [H]         90.7
acetoxy          CC(=O)OCC(=O)c1cccc(CO)c1     CC(=O)O[CH]C(=O)c1cccc(CO)c1 + [H]     91.0
cyano            N#CCC(=O)c1cccc(CO)c1         N#C[CH]C(=O)c1cccc(CO)c1 + [H]         91.1
carbamoyl        NC(=O)CC(=O)c1cccc(CO)c1      NC(=O)[CH]C(=O)c1cccc(CO)c1 + [H]      91.3
carboxy          O=C(O)CC(=O)c1cccc(CO)c1      O=C(O)[CH]C(=O)c1cccc(CO)c1 + [H]      91.4
methyl           CCC(=O)c1cccc(CO)c1           C[CH]C(=O)c1cccc(CO)c1 + [H]           91.4
ethyl            CCCC(=O)c1cccc(CO)c1          CC[CH]C(=O)c1cccc(CO)c1 + [H]          91.9
bromo            O=C(CBr)c1cccc(CO)c1          O=C([CH]Br)c1cccc(CO)c1 + [H]          91.9
isopropyl        CC(C)CC(=O)c1cccc(CO)c1       CC(C)[CH]C(=O)c1cccc(CO)c1 + [H]       92.0
tert-butyl       CC(C)(C)CC(=O)c1cccc(CO)c1    CC(C)(C)[CH]C(=O)c1cccc(CO)c1 + [H]    92.3
acetyl           CC(=O)CC(=O)c1cccc(CO)c1      CC(=O)[CH]C(=O)c1cccc(CO)c1 + [H]      92.4
hydroxymethyl    O=C(CCO)c1cccc(CO)c1          O=C([CH]CO)c1cccc(CO)c1 + [H]          94.0
H                CC(=O)c1cccc(CO)c1            [CH2]C(=O)c1cccc(CO)c1 + [H]           96.6
trifluoromethyl  O=C(CC(F)(F)F)c1cccc(CO)c1    O=C([CH]C(F)(F)F)c1cccc(CO)c1 + [H]    98.3
methylsulfonyl   CS(=O)(=O)CC(=O)c1cccc(CO)c1  CS(=O)(=O)[CH]C(=O)c1cccc(CO)c1 + [H]  99.6

substituent    molecule                        product                                 bond dissociation enthalpy (kcal/mol)
H              CC(=O)CNc1ccccc1                CC(=O)CNc1[c]cccc1 + [H]                112.6
aminomethyl    CC(=O)CNc1cccc(CN)c1            CC(=O)CNc1[c]ccc(CN)c1 + [H]            112.8
hydroxymethyl  CC(=O)CNc1cccc(CO)c1            CC(=O)CNc1[c]ccc(CO)c1 + [H]            112.8
tert-butyl     CC(=O)CNc1cccc(C(C)(C)C)c1      CC(=O)CNc1[c]ccc(C(C)(C)C)c1 + [H]      113.0
cyclopropyl    CC(=O)CNc1cccc(C2CC2)c1         CC(=O)CNc1[c]ccc(C2CC2)c1 + [H]         113.0
vinyl          C=Cc1cccc(NCC(C)=O)c1           C=Cc1cc[c]c(NCC(C)=O)c1 + [H]           113.1
ethynyl        C#Cc1cccc(NCC(C)=O)c1           C#Cc1cc[c]c(NCC(C)=O)c1 + [H]           113.1
formyl         CC(=O)CNc1cccc(C=O)c1           CC(=O)CNc1[c]ccc(C=O)c1 + [H]           113.5
acetyl         CC(=O)CNc1cccc(C(C)=O)c1        CC(=O)CNc1[c]ccc(C(C)=O)c1 + [H]        113.5
carboxy        CC(=O)CNc1cccc(C(=O)O)c1        CC(=O)CNc1[c]ccc(C(=O)O)c1 + [H]        113.5
methylthio     CSc1cccc(NCC(C)=O)c1            CSc1cc[c]c(NCC(C)=O)c1 + [H]            113.6
chloro         CC(=O)CNc1cccc(Cl)c1            CC(=O)CNc1[c]ccc(Cl)c1 + [H]            113.6
carbamoyl      CC(=O)CNc1cccc(C(N)=O)c1        CC(=O)CNc1[c]ccc(C(N)=O)c1 + [H]        113.6
amino          CC(=O)CNc1cccc(N)c1             CC(=O)CNc1[c]ccc(N)c1 + [H]             113.6
phenyl         CC(=O)CNc1cccc(-c2ccccc2)c1     CC(=O)CNc1[c]ccc(-c2ccccc2)c1 + [H]     113.7
dimethylamino  CC(=O)CNc1cccc(N(C)C)c1         CC(=O)CNc1[c]ccc(N(C)C)c1 + [H]         113.7
nitro          CC(=O)CNc1cccc([N+](=O)[O-])c1  CC(=O)CNc1[c]ccc([N+](=O)[O-])c1 + [H]  113.9
hydroxy        CC(=O)CNc1cccc(O)c1             CC(=O)CNc1[c]ccc(O)c1 + [H]             114.0
methoxy        COc1cccc(NCC(C)=O)c1            COc1cc[c]c(NCC(C)=O)c1 + [H]            114.0
acetamido      CC(=O)CNc1cccc(NC(C)=O)c1       CC(=O)CNc1[c]ccc(NC(C)=O)c1 + [H]       114.2